**Dissociation curves (computed, gas phase, molecules kept rigid in the shapes that they have in contact, zero with the same shapes far apart, ±0.4 kJ/mol)**

**[Br-] and Oc1ccccn1, Br···H**

{"distance_angstrom": 1.75, "interaction_energy_kj_per_mol": -34.1}
{"distance_angstrom": 1.95, "interaction_energy_kj_per_mol": -59.8}
{"distance_angstrom": 2.15, "interaction_energy_kj_per_mol": -65.5}
{"distance_angstrom": 2.35, "interaction_energy_kj_per_mol": -62.3}
{"distance_angstrom": 2.55, "interaction_energy_kj_per_mol": -55.6}
{"distance_angstrom": 2.85, "interaction_energy_kj_per_mol": -44.4}
{"distance_angstrom": 3.15, "interaction_energy_kj_per_mol": -34.6}
{"distance_angstrom": 3.65, "interaction_energy_kj_per_mol": -22.6}
{"distance_angstrom": 4.15, "interaction_energy_kj_per_mol": -15.0}
{"distance_angstrom": 5.15, "interaction_energy_kj_per_mol": -6.7}
{"distance_angstrom": 6.15, "interaction_energy_kj_per_mol": -3.0}
{"distance_angstrom": 8.15, "interaction_energy_kj_per_mol": -0.8}

**[C-]#N and C, N···H**

{"distance_angstrom": 2.00, "interaction_energy_kj_per_mol": -5.7}
{"distance_angstrom": 2.20, "interaction_energy_kj_per_mol": -10.8}
{"distance_angstrom": 2.40, "interaction_energy_kj_per_mol": -11.9}
{"distance_angstrom": 2.60, "interaction_energy_kj_per_mol": -11.2}
{"distance_angstrom": 2.80, "interaction_energy_kj_per_mol": -9.9}
{"distance_angstrom": 3.10, "interaction_energy_kj_per_mol": -7.7}
{"distance_angstrom": 3.40, "interaction_energy_kj_per_mol": -5.8}
{"distance_angstrom": 3.90, "interaction_energy_kj_per_mol": -3.5}
{"distance_angstrom": 4.40, "interaction_energy_kj_per_mol": -2.1}
{"distance_angstrom": 5.40, "interaction_energy_kj_per_mol": -0.8}
{"distance_angstrom": 6.40, "interaction_energy_kj_per_mol": -0.3}
{"distance_angstrom": 8.40, "interaction_energy_kj_per_mol": 0.0}

**O=[N+]([O-])[C@@H](F)Cl and CF, N···F**

{"distance_angstrom": 2.36, "interaction_energy_kj_per_mol": -9.6}
{"distance_angstrom": 2.56, "interaction_energy_kj_per_mol": -20.0}
{"distance_angstrom": 2.76, "interaction_energy_kj_per_mol": -22.3}
{"distance_angstrom": 2.96, "interaction_energy_kj_per_mol": -21.0}
{"distance_angstrom": 3.16, "interaction_energy_kj_per_mol": -18.5}
{"distance_angstrom": 3.46, "interaction_energy_kj_per_mol": -14.4}
{"distance_angstrom": 3.76, "interaction_energy_kj_per_mol": -11.0}
{"distance_angstrom": 4.26, "interaction_energy_kj_per_mol": -7.0}
{"distance_angstrom": 4.76, "interaction_energy_kj_per_mol": -4.7}
{"distance_angstrom": 5.76, "interaction_energy_kj_per_mol": -2.3}
{"distance_angstrom": 6.76, "interaction_energy_kj_per_mol": -1.3}
{"distance_angstrom": 8.76, "interaction_energy_kj_per_mol": -0.6}

**Fn1cccc1 and c1ccccc1, N···C**

{"distance_angstrom": 2.81, "interaction_energy_kj_per_mol": -4.7}
{"distance_angstrom": 3.01, "interaction_energy_kj_per_mol": -11.7}
{"distance_angstrom": 3.21, "interaction_energy_kj_per_mol": -13.3}
{"distance_angstrom": 3.41, "interaction_energy_kj_per_mol": -12.5}
{"distance_angstrom": 3.61, "interaction_energy_kj_per_mol": -10.8}
{"distance_angstrom": 3.91, "interaction_energy_kj_per_mol": -8.0}
{"distance_angstrom": 4.21, "interaction_energy_kj_per_mol": -5.7}
{"distance_angstrom": 4.71, "interaction_energy_kj_per_mol": -3.2}
{"distance_angstrom": 5.21, "interaction_energy_kj_per_mol": -1.7}
{"distance_angstrom": 6.21, "interaction_energy_kj_per_mol": -0.6}
{"distance_angstrom": 7.21, "interaction_energy_kj_per_mol": -0.2}
{"distance_angstrom": 9.21, "interaction_energy_kj_per_mol": 0.0}

**CSC and CC(C)(C)C, S···H**

{"distance_angstrom": 2.58, "interaction_energy_kj_per_mol": -5.6}
{"distance_angstrom": 2.78, "interaction_energy_kj_per_mol": -9.8}
{"distance_angstrom": 2.98, "interaction_energy_kj_per_mol": -10.7}
{"distance_angstrom": 3.18, "interaction_energy_kj_per_mol": -10.2}
{"distance_angstrom": 3.38, "interaction_energy_kj_per_mol": -9.0}
{"distance_angstrom": 3.68, "interaction_energy_kj_per_mol": -7.0}
{"distance_angstrom": 3.98, "interaction_energy_kj_per_mol": -5.2}
{"distance_angstrom": 4.48, "interaction_energy_kj_per_mol": -3.1}
{"distance_angstrom": 4.98, "interaction_energy_kj_per_mol": -1.9}
{"distance_angstrom": 5.98, "interaction_energy_kj_per_mol": -0.7}
{"distance_angstrom": 6.98, "interaction_energy_kj_per_mol": -0.3}
{"distance_angstrom": 8.98, "interaction_energy_kj_per_mol": -0.1}

**N/C=C/CS and c1cnc[nH]1, S···H**

{"distance_angstrom": 2.21, "interaction_energy_kj_per_mol": -26.0}
{"distance_angstrom": 2.41, "interaction_energy_kj_per_mol": -39.0}
{"distance_angstrom": 2.61, "interaction_energy_kj_per_mol": -42.1}
{"distance_angstrom": 2.81, "interaction_energy_kj_per_mol": -40.3}
{"distance_angstrom": 3.01, "interaction_energy_kj_per_mol": -36.4}
{"distance_angstrom": 3.31, "interaction_energy_kj_per_mol": -29.5}
{"distance_angstrom": 3.61, "interaction_energy_kj_per_mol": -23.2}
{"distance_angstrom": 4.11, "interaction_energy_kj_per_mol": -15.1}
{"distance_angstrom": 4.61, "interaction_energy_kj_per_mol": -9.9}
{"distance_angstrom": 5.61, "interaction_energy_kj_per_mol": -4.3}
{"distance_angstrom": 6.61, "interaction_energy_kj_per_mol": -2.1}
{"distance_angstrom": 8.61, "interaction_energy_kj_per_mol": -0.7}